Enthalpies of isomers, calculated (gas phase, 298.15 K)

C10H13NO3 (±0.6 kcal/mol)

isomer	enthalpy above the lowest of these (kcal/mol)
CC(=O)OCN(C)/C=C/c1ccco1	23.6
NCCOC(=O)[C@H](O)c1ccccc1	0.0

C4H8OS2 (±0.3 kcal/mol)

isomer	enthalpy above the lowest of these (kcal/mol)
C[S@](=O)C/C=C\S	24.9
CCSSCC=O	0.9
SCSC[C@H]1CO1	27.9
OC[C@H]1CSCS1	0.0
CSC(=S)CCO	4.0

C11H15NO (±0.2 kcal/mol)

isomer	enthalpy above the lowest of these (kcal/mol)
CC#C[C@H]1CCC=C[C@@H]1NC(C)=O	0.5
CC#C[C@H]1CCC=C[C@H]1NC(C)=O	0.0

C9H17NO (±0.5 kcal/mol)

isomer	enthalpy above the lowest of these (kcal/mol)
CN(C)CC(=C=O)C(C)(C)C	26.5
CC(=O)N[C@H](C)CCC1CC1	4.5
CC(=O)NCC[C@H](C)C1CC1	5.3
CC(=O)CC(=N)CC(C)(C)C	0.0
CC(C)C/C(=N\O)C1CCC1	47.1
CN(C)C(=C=O)CC(C)(C)C	30.8
C=C(C)C/C(=N\O)C(C)(C)C	39.5
CC(=O)NCC(C)(C)C1CC1	3.3
CC(=O)NC(C)(C)CC1CC1	2.2
C=C(CO/C=C/CC)N(C)C	43.5
CC(C)(C)/C(CC1CC1)=N/O	49.4
C=C(CO/C=C\N)C(C)(C)C	31.7